# Computed isomers (gas phase, 298.15 K)

## C20H37N3O (±1.4 kJ/mol)

isomer: enthalpy above the lowest of these (kJ/mol)
- C[C@@H]([C@@H]1CCCC[C@H](C(N)=O)C1)[C@@H]1CC[C@H]2C[C@H](NN)CC[C@H]2C1: 0.0
- C[C@@H]([C@@H]1CCCC[C@@H](C(N)=O)C1)[C@@H]1CC[C@@H]2C[C@H](NN)CC[C@@H]2C1: 12.2
- C[C@@H]([C@@H]1CCCC[C@@H](C(N)=O)C1)[C@@H]1CC[C@@H]2C[C@@H](NN)CC[C@@H]2C1: 18.9
- C[C@@H]([C@@H]1CCCC[C@@H](C(N)=O)C1)[C@H]1CC[C@H]2C[C@H](NN)CC[C@@H]2C1: 27.3

## C16H29NO2S (±4 kJ/mol)

- O=S(=O)(N[C@]12CCCC[C@H]1CCCC2)C1CCCCC1: 0.0
- O=S(=O)(C1CCCCCCC1)[C@@]12CCCC[C@@H]1CCN2: 82.8
- CN[C@@]12CCC[C@H](C[C@@H]3CC[C@@](S)(CO)C3)[C@@H]1COC2: 100.1
- CC(C)[C@@H]1CC[C@@H]2O[C@@H]3CCCCC[C@@H]3[C@@H]2S[C@H]1NO: 209.6

## C9H14N6S (±3 kJ/mol)

- Cc1nsc(C[C@@H](c2nn[nH]n2)C(C)C)n1: 0.0
- NNc1nnc2c(n1)N[C@@H]1CCSC[C@H]1C2: 22.6
- NC[C@@H](Cc1c[nH]nn1)c1ccsc1NN: 143.2

## C11H11NO (±2 kJ/mol)

- CC(=O)Cc1c[nH]c2ccccc12: 0.0
- C=C/C=C(/C(N)=O)c1ccccc1: 48.4
- C=C/C=C(\N)C(=O)c1ccccc1: 96.0
- C=C/C=C/C(=O)c1ccc(N)cc1: 99.6
- C=C/C=C(\C)C(=O)c1ccncc1: 134.1
- C#C[C@@H](C)NC(=O)c1ccccc1: 146.0

## C14H16O2 (±3 kJ/mol)

- CC(=O)c1ccc2cc(C(C)(C)C)oc2c1: 0.0
- O=C1O[C@@H](Cc2ccccc2)C[C@@H]1C1CC1: 59.9
- CC(=O)CC(=O)/C=C/CCc1ccccc1: 67.5
- CC(=O)C/C=C/C(=O)Cc1ccc(C)cc1: 67.7
- C=C(C)CC(=O)C(=O)Cc1ccc(C)cc1: 81.2
- O=C(O)C[C@@H]1C[C@@H]1/C=C/Cc1ccccc1: 91.9
- O=C(CCC(=O)C1CC1)Cc1ccccc1: 94.0
- CC(C)(C)c1ccc(Oc2ccccc2)o1: 96.4
- C=CC(C=C)OC(=O)CCc1ccccc1: 113.5
- CC(=O)OC/C=C/c1cccc(C2CC2)c1: 118.9
- O=C(OCC1CC1)c1cccc(C2CC2)c1: 159.2
- C=C/C=C/CO[C@@H](C=C)Oc1ccccc1: 253.7

## C6H10O (±1.4 kJ/mol)

- C=C(C)C(=O)CC: 0.0
- C=C(C)CC(C)=O: 4.4
- CC/C(C)=C/C=O: 19.4
- C=C/C=C(\C)OC: 87.6
- C/C(=C/O)C1CC1: 93.0
- C#C[C@@H](O)CCC: 140.7

## C8H9NO4S (±3 kJ/mol)

- CC(=O)Oc1cccc(S(C)(=O)=O)n1: 0.0
- CC(=O)Oc1cnccc1S(C)(=O)=O: 22.3
- COC(=O)c1cccc(S(C)(=O)=O)n1: 23.7
- COC(=O)c1ccc(S(C)(=O)=O)cn1: 28.5
- COC(=O)c1ccncc1S(C)(=O)=O: 35.7
- COC(=O)c1cnccc1S(C)(=O)=O: 36.3

## C3H5BN2O3 (±1.7 kJ/mol)

- C#CNC(=O)NB(O)O: 0.0
- OB(O)c1cc(O)n[nH]1: 25.9
- OB(O)Cc1cnno1: 153.7
- OB(O)Cc1cnon1: 211.9